Calculated conformers (isolated molecules, atoms numbered as in the SMILES, hydrogens last, from a machine-learned potential, ±0.4 kJ/mol)

C=C[C@H]([SiH3])OC(=O)CC(C)C:

conformer: shape, ΔE (kJ/mol)
1: C1-C2-C3-Si4 111°; C2-C3-O5-C6 -148°; C3-O5-C6-O7 0°; O5-C6-C8-C9 129°; C6-C8-C9-C10 174°, 0.00
2: C1-C2-C3-Si4 113°; C2-C3-O5-C6 -131°; C3-O5-C6-O7 -1°; O5-C6-C8-C9 159°; C6-C8-C9-C10 -66°, 0.56
3: C1-C2-C3-Si4 112°; C2-C3-O5-C6 -148°; C3-O5-C6-O7 0°; O5-C6-C8-C9 64°; C6-C8-C9-C10 -178°, 0.62
4: C1-C2-C3-Si4 113°; C2-C3-O5-C6 -143°; C3-O5-C6-O7 0°; O5-C6-C8-C9 -58°; C6-C8-C9-C10 180°, 0.92
5: C1-C2-C3-Si4 -105°; C2-C3-O5-C6 -152°; C3-O5-C6-O7 0°; O5-C6-C8-C9 -122°; C6-C8-C9-C10 -176°, 2.23

C=C[C@H]([SiH3])OC(=O)CCCO:

1: C1-C2-C3-Si4 -102°; C2-C3-O5-C6 84°; C3-O5-C6-O7 4°; O5-C6-C8-C9 159°; C6-C8-C9-C10 -76°; hydrogen bond O11-H···O7 2.28 Å, 0.00
2: C1-C2-C3-Si4 -104°; C2-C3-O5-C6 -155°; C3-O5-C6-O7 1°; O5-C6-C8-C9 156°; C6-C8-C9-C10 -76°, 3.19
3: C1-C2-C3-Si4 -105°; C2-C3-O5-C6 -152°; C3-O5-C6-O7 -1°; O5-C6-C8-C9 -95°; C6-C8-C9-C10 -49°; hydrogen bond O11-H···O7 2.14 Å, 4.07
4: C1-C2-C3-Si4 112°; C2-C3-O5-C6 -149°; C3-O5-C6-O7 0°; O5-C6-C8-C9 -172°; C6-C8-C9-C10 70°, 6.08
5: C1-C2-C3-Si4 -107°; C2-C3-O5-C6 -153°; C3-O5-C6-O7 0°; O5-C6-C8-C9 -129°; C6-C8-C9-C10 -73°; hydrogen bond O11-H···O7 1.88 Å, 6.62